# Tautomeric equilibria (calculated, isolated molecules, 298.15 K, ±1.5 kJ/mol)

tautomer A	tautomer B	ΔH (A to B) (kJ/mol)	ΔG (A to B) (kJ/mol)	B at equilibrium (%)
OC(O)=C1CCC1	carboxycyclobutane, O=C(O)C1CCC1	-117	-112	>99
C=C(O)S	CC(O)=S	-63	-63	>99
CC(=O)S	CC(O)=S	17	20	<1
C=C(O)N=CCC=O	CC(=O)NC=CC=O	-133	-131	>99
C=C(O)NC=CC=O	CC(=O)NC=CC=O	-112	-111	>99
C=C(O)N=CC=CO	CC(=O)NC=CC=O	-139	-141	>99
CC(O)=NC=CC=O	CC(=O)NC=CC=O	-70	-67	>99
O=Cc1csc(=O)[nH]1	O=Cc1csc(O)n1	41	41	<1
C#CCCN=C(C)O	C#CCCNC(C)=O	-57	-56	>99
C#CCCNC(=C)O	C#CCCNC(C)=O	-105	-109	>99
N#CC=C(O)C=CCS	N#CCC(=O)C=CCS	-5	-8	95